## Computed proton affinities (gas phase, 298.15 K, ±0.5 kcal/mol)

### CC(=O)NC1CCCC(Br)O1

| ion formed | atom | proton affinity (kcal/mol) |
| --- | --- | --- |
| CC(=[OH+])NC1CCCC(Br)O1 | O | 217.6 |

### CC(=O)NC1CCCC(C)O1

| ion formed | atom | proton affinity (kcal/mol) |
| --- | --- | --- |
| CC(=[OH+])NC1CCCC(C)O1 | O | 222.8 |

### CC(=O)NC1CCCC(C=O)O1

| ion formed | atom | proton affinity (kcal/mol) |
| --- | --- | --- |
| CC(=[OH+])NC1CCCC(C=O)O1 | O | 223.2 |

### CC(=O)NC1CCCC(CN)O1

| ion formed | atom | proton affinity (kcal/mol) |
| --- | --- | --- |
| CC(=O)NC1CCCC(C[NH3+])O1 | N | 238.1 |
| CC(=[OH+])NC1CCCC(CN)O1 | O | 226.8 |

### CC(=O)NC1CCCC(Cc2ccccc2)O1

| ion formed | atom | proton affinity (kcal/mol) |
| --- | --- | --- |
| CC(=[OH+])NC1CCCC(Cc2ccccc2)O1 | O | 222.4 |

### CC(=O)NC1CCCC(N(C)C)O1

| ion formed | atom | proton affinity (kcal/mol) |
| --- | --- | --- |
| CC(=O)NC1CCCC([NH+](C)C)O1 | N | 235.5 |
| CC(=[OH+])NC1CCCC(N(C)C)O1 | O | 221.8 |

### CC(=O)NC1CCCC(O)O1

| ion formed | atom | proton affinity (kcal/mol) |
| --- | --- | --- |
| CC(=[OH+])NC1CCCC(O)O1 | O | 220.0 |

### CC(=O)NC1CCCC(S)O1

| ion formed | atom | proton affinity (kcal/mol) |
| --- | --- | --- |
| CC(=[OH+])NC1CCCC(S)O1 | O | 219.3 |